# Proton affinities (computed, gas phase, 298.15 K, machine-learned potential, ±0.6 kcal/mol)

## CC(=O)NCC1(N)CCC1N(N)CCO

ion formed,atom,proton affinity (kcal/mol)
CC(=O)NCC1(N)CCC1N([NH3+])CCO,N,242.2
CC(=O)NCC1([NH3+])CCC1N(N)CCO,N,241.3
CC(=O)NCC1(N)CCC1[NH+](N)CCO,N,235.3

## CC(=O)NCN(C)C1(F)CCCCC(C(N)=O)C1

ion formed,atom,proton affinity (kcal/mol)
CC(=O)NC[NH+](C)C1(F)CCCCC(C(N)=O)C1,N,228.8
CC(=[OH+])NCN(C)C1(F)CCCCC(C(N)=O)C1,O,222.6
CC(=O)NCN(C)C1(F)CCCCC(C(N)=[OH+])C1,O,211.7

## CC(=O)NCN(C)c1ccccc1F

ion formed,atom,proton affinity (kcal/mol)
CC(=O)NC[NH+](C)c1ccccc1F,N,229.7
CC(=[OH+])NCN(C)c1ccccc1F,O,223.1

## CC(=O)NCN(C)c1nc[nH]n1

ion formed,atom,proton affinity (kcal/mol)
CC(=O)NCN(C)c1n[nH]c[nH+]1,N,234.4
CC(=O)NCN(C)c1nc[nH][nH+]1,N,230.6
CC(=[OH+])NCN(C)c1nc[nH]n1,O,228.2
CC(=O)NC[NH+](C)c1nc[nH]n1,N,224.3

## CC(=O)NCN(C)c1ncoc1S(C)(=O)=O

ion formed,atom,proton affinity (kcal/mol)
CC(=O)NCN(C)c1[nH+]coc1S(C)(=O)=O,N,222.9
CC(=[OH+])NCN(C)c1ncoc1S(C)(=O)=O,O,221.8
CC(=O)NCN(C)c1ncoc1S(C)(=O)=[OH+],O,216.0

## CC(=O)NCOB(O)C1CCC1

ion formed,atom,proton affinity (kcal/mol)
CC(=[OH+])NCOB(O)C1CCC1,O,212.7
CC(=O)NC[OH+]B(O)C1CCC1,O,195.8

## CC(=O)NCP(C)N(O)c1ccnnc1C

ion formed,atom,proton affinity (kcal/mol)
CC(=O)NCP(C)N(O)c1cc[nH+]nc1C,N,243.8
CC(=O)NCP(C)N(O)c1ccn[nH+]c1C,N,240.6
CC(=O)NC[PH+](C)N(O)c1ccnnc1C,P,216.8
CC(=O)NCP(C)[NH+](O)c1ccnnc1C,N,214.0
CC(=[OH+])NCP(C)N(O)c1ccnnc1C,O,213.5

## CC(=O)NCP(C)c1cc(CCl)c2c(P(C)C)ccc(Cl)c2c1C

ion formed,atom,proton affinity (kcal/mol)
CC(=O)NCP(C)c1cc(CCl)c2c([PH+](C)C)ccc(Cl)c2c1C,P,234.7
CC(=O)NC[PH+](C)c1cc(CCl)c2c(P(C)C)ccc(Cl)c2c1C,P,234.5
CC(=[OH+])NCP(C)c1cc(CCl)c2c(P(C)C)ccc(Cl)c2c1C,O,220.9

## CC(=O)NCSC1CCC1

ion formed,atom,proton affinity (kcal/mol)
CC(=[OH+])NCSC1CCC1,O,216.6
CC(=O)NC[SH+]C1CCC1,S,207.5

## CC(=O)NCSc1cccc([Si](C)(C)C)c1C(C)C

ion formed,atom,proton affinity (kcal/mol)
CC(=[OH+])NCSc1cccc([Si](C)(C)C)c1C(C)C,O,216.4
CC(=O)NC[SH+]c1cccc([Si](C)(C)C)c1C(C)C,S,212.4